Tautomers (calculated, gas phase, 298.15 K, machine-learned potential, ±0.04 eV)

tautomer A: tautomer B, ΔH (A to B) (eV), ΔG (A to B) (eV), B at equilibrium (%)
CC(C)C1CCN(CCC=C2C=NN=CN2)CSC1: CC(C)C1CCN(CCCc2cnncn2)CSC1, -0.551, -0.554, >99
CC(C)C1CCN(CCC=C2C=NNC=N2)CSC1: CC(C)C1CCN(CCCc2cnncn2)CSC1, -0.468, -0.425, >99
CC(C)C1CCNC1(CN)S(=O)(=O)c1nsnc1C(Cl)N=O: CC(C)C1CCNC1(CN)S(=O)(=O)c1nsnc1C(Cl)=NO, -0.787, -0.772, >99
CC(C)C1CCNC1(CN)S(=O)(=O)C1=NSNC1=C(Cl)N=O: CC(C)C1CCNC1(CN)S(=O)(=O)c1nsnc1C(Cl)=NO, -1.643, -1.673, >99
CC(C)C1CCNCC1N(N)CN=O: CC(C)C1CCNCC1N(N)C=NO, -1.068, -1.105, >99
CC1C(=[N+]([O-])O)C(C(C)C)CNc2csnc21: CC(C)C1CNc2csnc2C(C)C1[N+](=O)[O-], -0.533, -0.516, >99
CC(C)C1CNc2n[nH]nc2C1CNc1ccc2snnc2c1: CC(C)C1CNc2nn[nH]c2C1CNc1ccc2snnc2c1, 0.184, 0.196, <1
CC(C)C1CN=C2NNN=C2C1CNc1ccc2snnc2c1: CC(C)C1CNc2nn[nH]c2C1CNc1ccc2snnc2c1, -0.845, -0.832, >99
CC(C)C1CNc2[nH]nnc2C1CNc1ccc2snnc2c1: CC(C)C1CNc2nn[nH]c2C1CNc1ccc2snnc2c1, -0.064, -0.056, 90
CC(C)C=Cc1cnnnc1Cc1cccc2c(CCF)[nH]nc12: CC(C)C=Cc1cnnnc1Cc1cccc2c(CCF)n[nH]c12, -0.192, -0.184, >99